Distorted molecules, calculated positions (Å), displacements from the relaxed shape (Å), forces (eV/Å, ±0.009) and work on the way back, half of force times distance (eV). Atoms in the order of the SMILES, hydrogens last

# C[Si](C)(C)O/C=C\S

atom x y z dx dy dz Fx Fy Fz work
C1 0.673 1.770 -0.864 -0.001 -0.065 -0.013 0.190 4.599 0.692 0.154
Si2 0.036 0.615 0.373 0.054 -0.035 -0.031 -1.824 3.023 1.201 0.121
C3 0.699 0.700 2.005 -0.145 -0.096 -0.031 6.499 7.747 -0.809 0.830
C4 -1.750 0.751 0.563 0.105 -0.135 -0.006 -5.044 2.401 -0.794 0.424
O5 0.277 -0.873 0.082 -0.011 0.039 0.173 -0.051 -6.359 -5.265 0.579
C6 -0.244 -1.411 -1.257 -0.073 0.030 -0.001 1.071 0.200 2.506 0.037
C7 -0.041 -2.694 -1.590 -0.147 0.002 0.025 3.072 0.687 3.919 0.176
S8 1.223 -3.849 -0.764 0.157 -0.025 -0.080 -1.676 4.008 2.043 0.263
H9 0.574 3.087 -0.437 0.068 0.220 0.103 0.320 -4.093 -1.017 0.492
H10 0.072 1.831 -1.790 -0.133 0.125 0.038 0.731 -0.311 0.253 0.063
H11 1.759 1.598 -0.967 0.012 -0.091 0.008 -0.533 0.248 -0.566 0.017
H12 0.563 0.110 2.757 0.111 0.041 0.010 -1.386 -4.044 4.055 0.140
H13 0.624 1.808 2.511 -0.081 0.016 0.051 -0.277 -2.332 -1.315 0.041
H14 2.015 0.754 1.972 0.100 0.130 0.043 -3.499 -0.416 -0.261 0.208
H15 -2.309 0.022 1.342 -0.035 -0.163 0.052 1.397 1.819 -1.833 0.220
H16 -2.049 1.928 0.784 0.037 0.031 -0.124 0.726 -2.839 0.123 0.038
H17 -2.364 0.727 -0.489 0.001 -0.007 -0.106 1.423 -0.533 2.279 0.118
H18 -0.754 -0.686 -1.902 0.021 0.119 -0.010 0.105 -0.337 0.515 0.022
H19 -0.184 -3.083 -2.495 0.093 -0.007 0.053 -1.323 -1.038 -3.503 0.151
H20 1.308 -2.771 0.371 -0.005 0.206 0.050 0.079 -2.429 -2.225 0.306

Sum of the work: 4.401 eV. Energy above the relaxed shape: 4.966 eV

# O=[N+]([O-])C(=S)CBr

atom x y z dx dy dz Fx Fy Fz work
O1 0.813 -1.683 0.607 0.005 -0.029 -0.055 -0.208 -1.033 3.179 0.073
N2 0.440 -0.723 1.295 -0.059 -0.140 0.133 0.505 1.569 -13.579 1.028
O3 0.366 -0.206 2.263 0.034 0.147 -0.077 -0.014 0.420 11.599 0.416
C4 0.273 0.537 0.224 -0.063 -0.018 0.038 3.028 0.408 1.358 0.073
S5 1.090 1.895 0.336 0.156 -0.098 -0.204 0.591 1.119 1.554 0.167
C6 -0.172 0.255 -1.009 0.198 0.113 0.045 -3.936 -5.185 -5.342 0.803
Br7 -2.058 -0.210 -0.492 0.146 0.103 0.104 -1.129 -0.068 -0.072 0.090
H8 -0.351 0.896 -1.832 0.052 -0.068 -0.075 0.469 1.444 -0.001 0.037
H9 0.003 -0.758 -1.524 -0.067 -0.007 -0.041 0.695 1.326 1.304 0.055

Sum of the work: 2.741 eV. Energy above the relaxed shape: 2.961 eV

# C=C(C#N)CO/C=C\O

atom x y z dx dy dz Fx Fy Fz work
C1 2.402 -0.130 0.167 0.079 -0.097 -0.034 -7.082 8.138 2.373 0.715
C2 1.230 0.261 -0.508 0.000 0.000 0.000 2.676 -1.682 0.648 0.000
C3 0.867 -0.516 -1.661 0.000 0.000 0.000 -0.174 0.172 0.028 0.000
N4 0.515 -1.114 -2.587 0.000 0.000 0.000 -0.025 -0.102 -0.129 0.000
C5 0.286 1.386 -0.175 0.000 0.000 0.000 0.262 -0.072 0.235 0.000
O6 -1.054 0.936 -0.105 0.000 0.000 0.000 0.055 -0.024 -0.014 0.000
C7 -1.310 0.138 0.994 0.000 0.000 0.000 -0.013 -0.023 -0.007 0.000
C8 -1.906 -1.042 0.828 0.000 0.000 0.000 0.000 0.006 -0.019 0.000
O9 -2.236 -1.584 -0.365 0.000 0.000 0.000 0.011 0.011 0.011 0.000
H10 2.572 0.548 1.078 0.000 0.000 0.000 0.267 -1.435 -1.342 0.000
H11 2.979 -0.842 -0.081 0.000 0.000 0.000 3.985 -4.999 -1.815 0.000
H12 0.593 1.847 0.767 0.000 0.000 0.000 -0.001 0.028 0.025 0.000
H13 0.302 2.137 -0.962 0.000 0.000 0.000 0.034 -0.024 -0.011 0.000
H14 -1.067 0.537 1.968 0.000 0.000 0.000 0.008 0.014 0.019 0.000
H15 -2.190 -1.649 1.672 0.000 0.000 0.000 0.000 0.001 0.001 0.000
H16 -1.903 -1.008 -1.063 0.000 0.000 0.000 -0.001 -0.010 -0.002 0.000

Sum of the work: 0.715 eV. Energy above the relaxed shape: 0.665 eV